# Bonds broken and formed (computed, gas phase, 298.15 K, bond dissociation enthalpies in kcal/mol, from a machine-learned potential, ±0.5 kcal/mol)

C=CCSCSC + N → C=CN + CSCSC: ΔH 4.2 kcal/mol
  broken: C-C in C=CCSCSC 93.5, N-H in N 107.2
  formed: C-N in C=CN 102.1, C-H in CSCSC 94.4